Dissociation curves of hydrosulfide ([SH-]) and cyclopentane (C1CCCC1), S···C (calculated, isolated molecules, molecules kept rigid in the shapes that they have in contact, zero with the same shapes far apart, machine-learned potential, ±0.1 kcal/mol)

distance (Å),interaction energy (kcal/mol)
3.19,-5.4
3.39,-7.1
3.59,-7.5
3.79,-7.2
3.99,-6.6
4.29,-5.5
4.59,-4.5
5.09,-3.1
5.59,-2.2
6.59,-1.2
7.59,-0.7
9.59,-0.3